Distorted molecules: calculated positions (Å), displacements from the relaxed shape (Å), forces (eV/Å, ±0.009) and work on the way back, half of force times distance (eV); atoms in the order of the SMILES, hydrogens last

Cc1ccc(CC(=O)C(=O)CC=O)cc1

C1: at (-3.310, 0.913, -2.984); moved by (0.072, 0.146, -0.113); force (-0.386, -19.704, 15.030); work (2.301)
C2: at (-2.181, 0.263, -2.091); moved by (-0.006, 0.018, 0.055); force (-4.279, 2.222, -2.507); work (0.036)
C3: at (-2.312, -0.612, -1.086); moved by (-0.016, 0.086, 0.043); force (-1.160, -2.635, 2.105); work (0.059)
C4: at (-1.172, -1.172, -0.461); moved by (0.002, 0.026, 0.014); force (-0.744, 0.701, -0.785); work (-0.003)
C5: at (0.077, -0.719, -0.857); moved by (-0.023, 0.050, -0.025); force (-0.503, -1.709, 1.976); work (0.062)
C6: at (1.313, -1.247, -0.082); moved by (-0.018, 0.035, 0.036); force (-0.425, -5.081, -4.103); work (0.159)
C7: at (1.762, -0.320, 0.831); moved by (-0.037, -0.089, -0.023); force (2.673, 5.391, 0.700); work (0.297)
O8: at (2.575, 0.632, 0.661); moved by (-0.045, 0.013, 0.068); force (-1.499, -2.586, -0.042); work (-0.015)
C9: at (1.045, -0.272, 2.095); moved by (-0.082, -0.062, -0.140); force (0.155, 1.387, 6.833); work (0.528)
O10: at (0.199, -0.984, 2.601); moved by (-0.065, 0.022, 0.088); force (-0.241, -0.791, -2.099); work (0.093)
C11: at (1.598, 0.762, 3.176); moved by (-0.037, -0.083, -0.008); force (2.806, 3.738, -2.569); work (0.197)
C12: at (3.116, 0.591, 3.636); moved by (0.078, 0.073, -0.001); force (-7.765, -11.859, -7.119); work (0.732)
O13: at (3.598, -0.538, 3.545); moved by (0.036, 0.012, 0.102); force (0.201, 1.348, -0.075); work (-0.008)
C14: at (0.116, 0.181, -1.870); moved by (-0.113, -0.005, -0.029); force (5.894, 1.531, 0.619); work (0.346)
C15: at (-0.994, 0.694, -2.422); moved by (-0.101, 0.012, 0.068); force (4.605, 3.579, -5.318); work (0.392)
H16: at (-3.340, 1.711, -2.959); moved by (-0.035, -0.130, 0.078); force (-0.388, 23.852, 0.233); work (1.535)
H17: at (-3.463, 0.443, -3.699); moved by (0.023, 0.152, 0.148); force (-1.609, -6.920, -12.192); work (1.447)
H18: at (-4.347, 0.512, -2.356); moved by (-0.055, -0.061, -0.049); force (2.344, 1.425, -1.442); work (0.073)
H19: at (-3.340, -0.941, -0.824); moved by (-0.061, 0.104, 0.016); force (0.917, 0.101, 0.015); work (0.023)
H20: at (-1.202, -1.946, 0.264); moved by (0.087, -0.027, -0.060); force (-0.500, -0.316, 0.640); work (0.037)
H21: at (1.076, -2.238, 0.508); moved by (-0.023, -0.038, 0.090); force (0.097, 1.860, -1.303); work (0.095)
H22: at (2.085, -1.519, -0.883); moved by (-0.055, -0.062, -0.058); force (-0.760, 0.501, 1.289); work (0.032)
H23: at (1.615, 1.853, 2.679); moved by (-0.031, 0.029, -0.025); force (-0.202, -2.125, 0.883); work (0.039)
H24: at (1.085, 0.933, 4.107); moved by (0.102, 0.046, 0.049); force (-0.950, -0.743, 0.082); work (0.064)
H25: at (3.518, 1.221, 4.112); moved by (-0.045, -0.098, -0.070); force (5.743, 9.452, 6.425); work (0.817)
H26: at (1.227, 0.592, -2.041); moved by (0.013, 0.051, 0.075); force (-2.666, -0.709, -0.274); work (0.046)
H27: at (-0.722, 1.433, -3.418); moved by (0.052, 0.013, -0.145); force (-1.361, -1.909, 2.998); work (0.265)

Sum of the work: 9.646 eV. Energy above the relaxed shape: 8.589 eV

C=CC\C=C/C=C/C=C\CC=C

C1: at (-0.675, -1.785, 5.707); moved by (0.000, 0.002, -0.018); force (-0.025, -0.031, 0.797); work (0.007)
C2: at (-0.438, -1.622, 4.418); moved by (0.025, -0.006, -0.004); force (0.404, 1.152, -0.399); work (-0.002)
C3: at (-0.066, -0.280, 3.782); moved by (0.066, 0.017, -0.002); force (-3.454, -0.868, 0.346); work (0.122)
C4: at (-1.246, 0.128, 2.867); moved by (-0.021, -0.005, 0.019); force (1.790, 0.023, -1.851); work (0.036)
C5: at (-1.157, 0.249, 1.491); moved by (-0.014, 0.000, -0.021); force (0.375, -0.473, 2.438); work (0.028)
C6: at (0.006, 0.006, 0.674); moved by (-0.023, 0.001, -0.022); force (0.454, -0.409, 1.687); work (0.024)
C7: at (0.006, 0.111, -0.643); moved by (-0.020, -0.012, 0.004); force (-0.404, 0.376, -1.879); work (0.002)
C8: at (1.190, -0.128, -1.454); moved by (-0.007, -0.011, 0.008); force (0.214, 0.066, -0.867); work (0.005)
C9: at (1.270, -0.057, -2.809); moved by (0.005, -0.001, -0.005); force (-0.945, 0.019, 0.549); work (0.004)
C10: at (0.138, 0.294, -3.763); moved by (-0.008, 0.015, -0.016); force (0.013, -1.179, 1.147); work (0.018)
C11: at (0.413, 1.535, -4.462); moved by (-0.010, -0.018, 0.029); force (0.530, 0.992, -2.717); work (0.051)
C12: at (0.581, 1.603, -5.818); moved by (-0.013, -0.027, -0.009); force (0.134, 2.298, 2.212); work (0.042)
H13: at (-0.616, -0.963, 6.415); moved by (-0.016, -0.004, -0.003); force (0.083, -0.057, -0.156); work (0.000)
H14: at (-0.913, -2.752, 6.125); moved by (0.013, 0.004, -0.008); force (-0.130, -0.036, -0.066); work (0.001)
H15: at (-0.556, -2.439, 3.743); moved by (-0.002, 0.022, -0.006); force (0.052, -0.537, -0.392); work (0.005)
H16: at (0.006, 0.439, 4.566); moved by (0.013, -0.014, -0.003); force (0.278, 0.594, 0.557); work (0.003)
H17: at (0.828, -0.356, 3.263); moved by (0.010, 0.016, 0.007); force (1.602, -0.036, -1.009); work (-0.004)
H18: at (-2.191, 0.341, 3.324); moved by (-0.011, 0.003, 0.006); force (-0.263, -0.012, 0.315); work (-0.002)
H19: at (-2.041, 0.519, 0.980); moved by (-0.006, -0.033, 0.006); force (-0.845, 0.308, -0.548); work (0.004)
H20: at (0.931, -0.321, 1.159); moved by (-0.019, -0.032, -0.027); force (-0.279, 0.183, -0.066); work (-0.001)
H21: at (-0.938, 0.415, -1.136); moved by (-0.041, 0.002, 0.000); force (0.703, -0.216, 0.218); work (0.015)
H22: at (2.120, -0.369, -0.936); moved by (0.017, 0.002, -0.014); force (-0.341, 0.014, 0.074); work (0.003)
H23: at (2.207, -0.257, -3.291); moved by (-0.015, -0.009, -0.017); force (0.400, -0.037, -0.057); work (0.002)
H24: at (0.009, -0.509, -4.497); moved by (-0.019, 0.023, -0.027); force (-0.009, 0.003, 0.150); work (0.002)
H25: at (-0.795, 0.394, -3.205); moved by (0.002, 0.028, 0.001); force (-0.007, -0.147, -0.021); work (0.002)
H26: at (0.520, 2.441, -3.881); moved by (0.018, -0.010, 0.007); force (-0.048, 0.058, 0.088); work (0.000)
H27: at (0.524, 0.747, -6.425); moved by (-0.004, -0.001, 0.009); force (-0.096, -0.846, -0.728); work (0.003)
H28: at (0.791, 2.609, -6.257); moved by (-0.011, 0.039, 0.040); force (-0.187, -1.200, 0.177); work (0.019)

Sum of the work: 0.389 eV. Energy above the relaxed shape: 0.386 eV